**Tautomers, computed (isolated molecules, 298.15 K, from a machine-learned potential, ±2 kJ/mol)**

| tautomer A | tautomer B | ΔH (A to B) (kJ/mol) | ΔG (A to B) (kJ/mol) | B at equilibrium (%) |
| --- | --- | --- | --- | --- |
| O=[N+]([O-])C=Cc1ccc([N+](=O)[O-])cc1 | O=[N+]([O-])c1ccc(C=C=[N+]([O-])O)cc1 | 155 | 153 | <1 |
| O=[N+]([O-])NC=CO | O=CCN[N+](=O)[O-] | -27 | -29 | >99 |